## Deprotonation enthalpies (calculated, isolated molecules, 298.15 K, machine-learned potential, ±0.6 kcal/mol)

### CC(C)(C)CNc1cccc(S(C)(=O)=O)c1

ion formed: atom | deprotonation enthalpy (kcal/mol)
CC(C)(C)C[N-]c1cccc(S(C)(=O)=O)c1: N | 348.9
[CH2-]S(=O)(=O)c1cccc(NCC(C)(C)C)c1: C | 365.8

### COC(CNC(C)=O)=NCC#N

COC(C[N-]C(C)=O)=NCC#N: N | 344.8
COC(CNC(C)=O)=N[CH-]C#N: C | 354.1
[CH2-]C(=O)NCC(=NCC#N)OC: C | 363.9

### COC(=O)C1CCN(C(C)(C)C)C(=O)C1

COC(=O)[C-]1CCN(C(C)(C)C)C(=O)C1: C | 363.7
COC(=O)C1[CH-]C(=O)N(C(C)(C)C)CC1: C | 367.9

### Nc1ccc(CC(=O)NCc2ccncc2)cc1

Nc1ccc(CC(=O)[N-]Cc2ccncc2)cc1: N | 350.1
[NH-]c1ccc(CC(=O)NCc2ccncc2)cc1: N | 356.0
Nc1ccc([CH-]C(=O)NCc2ccncc2)cc1: C | 357.1

### CC(=O)CNC(=O)C(CC(N)=O)[N+](=O)[O-]

CC(=O)CNC(=O)[C-](CC(N)=O)[N+](=O)[O-]: C | 319.7
CC(=O)C[N-]C(=O)C(CC(N)=O)[N+](=O)[O-]: N | 334.8
CC(=O)CNC(=O)C(CC([NH-])=O)[N+](=O)[O-]: N | 338.2
[CH2-]C(=O)CNC(=O)C(CC(N)=O)[N+](=O)[O-]: C | 340.4
CC(=O)CNC(=O)C([CH-]C(N)=O)[N+](=O)[O-]: C | 342.2
CC(=O)[CH-]NC(=O)C(CC(N)=O)[N+](=O)[O-]: C | 342.2

### CC(=O)Oc1ccc(CO)cn1

[CH2-]C(=O)Oc1ccc(CO)cn1: C | 356.8
CC(=O)Oc1ccc(C[O-])cn1: O | 360.7

### CC(CCC(N)=O)N(C)C

CC(CCC([NH-])=O)N(C)C: N | 360.5
CC(C[CH-]C(N)=O)N(C)C: C | 374.0

### CC(=O)Oc1cc(N(C)C)cc(CN)n1

[CH2-]C(=O)Oc1cc(N(C)C)cc(CN)n1: C | 360.2
CC(=O)Oc1cc(N(C)C)cc(C[NH-])n1: N | 387.4

### CC(O)(O)C1CCC1

CC([O-])(O)C1CCC1: O | 361.8

### C#CC1CCN(CO)CC1

C#CC1CCN(C[O-])CC1: O | 367.4
[C-]#CC1CCN(CO)CC1: C | 375.7

### C#CCCC(=S)OCc1cccs1

[C-]#CCCC(=S)OCc1cccs1: C | 370.1